# Computed bonds broken and formed (isolated molecules, 298.15 K, bond dissociation enthalpies in kcal/mol, ±0.5 kcal/mol)

Cc1ccc(C2CC2)o1 + chlorine, ClCl → hydrogen chloride, Cl + Cc1oc(C2CC2)cc1Cl; broken H-C in Cc1ccc(C2CC2)o1 119.6, Cl-Cl in chlorine, ClCl 57.8; formed H-Cl in hydrogen chloride, Cl 103.0, C-Cl in Cc1oc(C2CC2)cc1Cl 102.2; ΔH 177.4 - 205.2 = -27.8 kcal/mol

Cc1ccc(F)o1 + hydrogen, [H][H] → methane, C + 2-fluorofuran, Fc1ccco1; broken C-C in Cc1ccc(F)o1 114.2, H-H in hydrogen, [H][H] 104.1; formed C-H in methane, C 104.7, C-H in 2-fluorofuran, Fc1ccco1 121.1; ΔH 218.3 - 225.8 = -7.5 kcal/mol

Cc1ccc(N)o1 + water, O → Cc1cc(O)c(N)o1 + hydrogen, [H][H]; broken C-H in Cc1ccc(N)o1 120.4, O-H in water, O 118.6; formed C-O in Cc1cc(O)c(N)o1 112.5, H-H in hydrogen, [H][H] 104.1; ΔH 239.0 - 216.6 = 22.4 kcal/mol

Cc1ccc(O)o1 + water, O → OCc1ccc(O)o1 + hydrogen, [H][H]; broken C-H in Cc1ccc(O)o1 85.1, O-H in water, O 118.6; formed C-O in OCc1ccc(O)o1 76.0, H-H in hydrogen, [H][H] 104.1; ΔH 203.7 - 180.1 = 23.6 kcal/mol

Cc1ccc(S)o1 + hydrogen chloride, Cl → Cc1oc(S)cc1Cl + hydrogen, [H][H]; broken C-H in Cc1ccc(S)o1 119.7, Cl-H in hydrogen chloride, Cl 103.0; formed C-Cl in Cc1oc(S)cc1Cl 101.2, H-H in hydrogen, [H][H] 104.1; ΔH 222.7 - 205.3 = 17.4 kcal/mol